Reaction energies (computed, isolated molecules, 298.15 K, machine-learned potential, ±0.03 eV)

reaction,type,heat of reaction (eV)
CSC=COCCC(C)=O + [H][H] (hydrogen) = CSCCOCCC(C)=O,hydrogenation of the C=C bond,-1.103
O=Cc1ccc2cc(Cc3ccccc3)oc2c1 + CN (methylamine) = CN=Cc1ccc2cc(Cc3ccccc3)oc2c1 + O (water),imine formation with methylamine,-0.201
CS(=O)(=O)CNC(=O)NCCN + C (methane) = CCN (ethylamine) + CNC(=O)NCS(C)(=O)=O,exchange of groups with methane,0.371
CP(C)C1C(=O)NC(=O)C1C(=O)O + ClCl (chlorine) = CP(C)C1C(=O)NC(=O)C1(Cl)C(=O)O + Cl (hydrogen chloride),chlorination of a saturated carbon,-0.919
CC(=O)OCC(=O)Nc1cccc(C(N)=O)c1 + O (water) = CC(=O)OCC(=O)Nc1cccc(C(=O)O)c1 + N (ammonia),hydrolysis of the C(=O)-N bond,0.014
CC(C)c1cc(CN)nc(S(C)(=O)=O)c1 + ClCl (chlorine) = CC(CCl)c1cc(CN)nc(S(C)(=O)=O)c1 + Cl (hydrogen chloride),chlorination of a saturated carbon,-1.202
O=C(Cc1ccccc1)OCCO = C=COC(=O)Cc1ccccc1 + O (water),loss of water,0.437
CC(=O)OC(CO)CO + O (water) = CC(=O)O (acetic acid) + OCC(O)CO (glycerol),hydrolysis of the C(=O)-O bond,0.057